Isomers (computed, gas phase, 298.15 K, ±0.2 kcal/mol)

**C15H18O2**

isomer: ΔH relative to the lowest isomer listed (kcal/mol)
O=C(/C=C\[C@H](O)C1CCC1)Cc1ccccc1: 1.0
O=C(/C=C/[C@H](O)C1CCC1)Cc1ccccc1: 0.0

**C8H15NO2**

CCO[C@H]1CNC[C@@H]1C(C)=O: 0.0
CCO[C@H]1CNC[C@H]1C(C)=O: 1.5

**C7H11NO4**

COC(=O)/C=C(\O)CNC(C)=O: 0.0
COC(=O)/C=C(/O)CNC(C)=O: 2.2

**C15H19N**

C#CC[C@@H]1CC[C@H](c2ccc(N)cc2)CC1: 1.6
C#CC[C@@H]1CC[C@@H](c2ccc(N)cc2)CC1: 0.0